Reaction enthalpies from bond strengths, calculated (isolated molecules, 298.15 K, bond dissociation enthalpies in kJ/mol, machine-learned potential, ±2 kJ/mol)

OCC=CCF + bromine, BrBr -> OCC=CBr + FCBr: ΔH -7 kJ/mol
  broken: C-C in OCC=CCF 428, Br-Br in bromine, BrBr 192
  formed: C-Br in OCC=CBr 335, C-Br in FCBr 292

CC1CC(=O)N(C=O)C1 + chloromethane, CCl -> methane, C + CC1(Cl)CC(=O)N(C=O)C1: ΔH -28 kJ/mol
  broken: H-C in CC1CC(=O)N(C=O)C1 403, C-Cl in chloromethane, CCl 350
  formed: H-C in methane, C 438, C-Cl in CC1(Cl)CC(=O)N(C=O)C1 343

C[SiH2]CF + hydrogen peroxide, OO -> C[SiH2]O + OCF: ΔH -402 kJ/mol
  broken: Si-C in C[SiH2]CF 352, O-O in hydrogen peroxide, OO 210
  formed: Si-O in C[SiH2]O 532, C-O in OCF 432

Nc1cncc(O)c1 + chloromethane, CCl -> methane, C + Nc1cc(O)cnc1Cl: ΔH -32 kJ/mol
  broken: H-C in Nc1cncc(O)c1 450, C-Cl in chloromethane, CCl 350
  formed: H-C in methane, C 438, C-Cl in Nc1cc(O)cnc1Cl 394

CCNC(N)=O + hydrogen sulfide, S -> NC(=O)NS + ethane, CC: ΔH 41 kJ/mol
  broken: N-C in CCNC(N)=O 382, S-H in hydrogen sulfide, S 380
  formed: N-S in NC(=O)NS 298, C-H in ethane, CC 423

OCc1nccc(F)n1 + hydrogen, [H][H] -> methanol, CO + Fc1ccncn1: ΔH -4 kJ/mol
  broken: C-C in OCc1nccc(F)n1 422, H-H in hydrogen, [H][H] 435
  formed: C-H in methanol, CO 402, C-H in Fc1ccncn1 459